## Conformers (computed, isolated molecules, atoms numbered as in the SMILES, hydrogens last, from a machine-learned potential, ±0.1 kcal/mol)

### CC[C@@H]1[C@@H](O)[C@H](F)[C@@H](C=O)CN1C(=O)N[C@H]1C[C@@H](C#N)[C@@H](O)S1

conformer	shape	energy above the lowest (kcal/mol)
1	C1-C2-C3-C4 -175°; C3-C4-O5-H31 -15°; C6-C8-C9-O10 146°; C11-N12-C13-O14 153°; N12-C13-N15-C16 170°; hydrogen bond O5-H···O14 2.10 Å; hydrogen bond O22-H···O10 1.91 Å	0.00
2	C1-C2-C3-C4 -71°; C3-C4-O5-H31 103°; C6-C8-C9-O10 15°; C11-N12-C13-O14 -23°; N12-C13-N15-C16 -177°; hydrogen bond O5-H···O10 1.82 Å; hydrogen bond N15-H···O5 2.25 Å	5.62
3	C1-C2-C3-C4 -176°; C3-C4-O5-H31 -28°; C6-C8-C9-O10 144°; C11-N12-C13-O14 -179°; N12-C13-N15-C16 177°; hydrogen bond N15-H···O10 2.05 Å	5.74

### CC[C@@H]1[C@@H](O)[C@H](F)[C@H](C=O)CN1C(=O)N[C@@H]1C[C@@H](C#N)[C@H](O)S1

conformer	shape	energy above the lowest (kcal/mol)
1	C1-C2-C3-C4 -65°; C3-C4-O5-H31 -8°; C6-C8-C9-O10 -133°; C11-N12-C13-O14 147°; N12-C13-N15-C16 -173°; hydrogen bond O5-H···O14 1.95 Å	0.00
2	C1-C2-C3-C4 -59°; C3-C4-O5-H31 175°; C6-C8-C9-O10 -94°; C11-N12-C13-O14 2°; N12-C13-N15-C16 168°; hydrogen bond O22-H···O14 1.80 Å	0.62
3	C1-C2-C3-C4 -173°; C3-C4-O5-H31 -39°; C6-C8-C9-O10 18°; C11-N12-C13-O14 -5°; N12-C13-N15-C16 168°; hydrogen bond N15-H···O22 2.24 Å	2.99
4	C1-C2-C3-C4 -173°; C3-C4-O5-H31 41°; C6-C8-C9-O10 29°; C11-N12-C13-O14 9°; N12-C13-N15-C16 174°	3.60
5	C1-C2-C3-C4 -60°; C3-C4-O5-H31 -28°; C6-C8-C9-O10 -136°; C11-N12-C13-O14 -176°; N12-C13-N15-C16 -175°	3.67

### CC[C@@H]1[C@@H](O)[C@H](F)[C@H](C=O)CN1C(=O)N[C@H]1C[C@H](C#N)[C@H](O)S1

conformer	shape	energy above the lowest (kcal/mol)
1	C1-C2-C3-C4 -176°; C3-C4-O5-H31 1°; C6-C8-C9-O10 -136°; C11-N12-C13-O14 135°; N12-C13-N15-C16 -39°; hydrogen bond O5-H···O14 1.89 Å	0.00
2	C1-C2-C3-C4 -59°; C3-C4-O5-H31 28°; C6-C8-C9-O10 -137°; C11-N12-C13-O14 -165°; N12-C13-N15-C16 170°	0.53
3	C1-C2-C3-C4 -170°; C3-C4-O5-H31 179°; C6-C8-C9-O10 -100°; C11-N12-C13-O14 -4°; N12-C13-N15-C16 171°	1.20
4	C1-C2-C3-C4 -60°; C3-C4-O5-H31 31°; C6-C8-C9-O10 42°; C11-N12-C13-O14 -158°; N12-C13-N15-C16 170°	3.23
5	C1-C2-C3-C4 -60°; C3-C4-O5-H31 -161°; C6-C8-C9-O10 31°; C11-N12-C13-O14 -161°; N12-C13-N15-C16 169°	3.91

### CC[C@@H]1[C@@H](O)C[C@H](NC(=O)c2nnno2)C[C@@]1(S)[C@H](C)COC

conformer	shape	energy above the lowest (kcal/mol)
1	C1-C2-C3-C4 -93°; C3-C4-O5-H31 -74°; C6-C7-N8-C9 89°; C7-N8-C9-O10 2°; N8-C9-C11-N12 2°; C2 on C3 equatorial; O5 on C4 equatorial; N8 on C7 axial; S18 on C17 axial; C19 on C17 equatorial	0.00
2	C1-C2-C3-C4 -105°; C3-C4-O5-H31 -177°; C6-C7-N8-C9 84°; C7-N8-C9-O10 1°; N8-C9-C11-N12 -2°; C2 on C3 equatorial; O5 on C4 equatorial; N8 on C7 axial; S18 on C17 axial; C19 on C17 equatorial	2.49
3	C1-C2-C3-C4 -57°; C3-C4-O5-H31 -67°; C6-C7-N8-C9 72°; C7-N8-C9-O10 0°; N8-C9-C11-N12 4°	4.70
4	C1-C2-C3-C4 50°; C3-C4-O5-H31 -63°; C6-C7-N8-C9 160°; C7-N8-C9-O10 -3°; N8-C9-C11-N12 -4°	5.89
5	C1-C2-C3-C4 -178°; C3-C4-O5-H31 -75°; C6-C7-N8-C9 161°; C7-N8-C9-O10 -2°; N8-C9-C11-N12 -5°	6.25

### CC[C@@H]1[C@@H](O)C[C@H](NC(=O)c2nnno2)C[C@]1(S)[C@H](C)COC

conformer	shape	energy above the lowest (kcal/mol)
1	C1-C2-C3-C4 -133°; C3-C4-O5-H31 54°; C6-C7-N8-C9 81°; C7-N8-C9-O10 1°; N8-C9-C11-N12 1°; C2 on C3 axial; O5 on C4 axial; N8 on C7 equatorial; S18 on C17 axial; C19 on C17 equatorial	0.00
2	C1-C2-C3-C4 -54°; C3-C4-O5-H31 48°; C6-C7-N8-C9 161°; C7-N8-C9-O10 1°; N8-C9-C11-N12 180°; C2 on C3 axial; O5 on C4 axial; N8 on C7 equatorial; S18 on C17 axial; C19 on C17 equatorial	0.42
3	C1-C2-C3-C4 -79°; C3-C4-O5-H31 -56°; C6-C7-N8-C9 83°; C7-N8-C9-O10 1°; N8-C9-C11-N12 2°; C2 on C3 axial; O5 on C4 axial; N8 on C7 equatorial; S18 on C17 axial; C19 on C17 equatorial	1.93
4	C1-C2-C3-C4 -80°; C3-C4-O5-H31 -178°; C6-C7-N8-C9 162°; C7-N8-C9-O10 -2°; N8-C9-C11-N12 -4°; C2 on C3 axial; O5 on C4 axial; N8 on C7 equatorial; S18 on C17 axial; C19 on C17 equatorial	2.22
5	C1-C2-C3-C4 62°; C3-C4-O5-H31 74°; C6-C7-N8-C9 77°; C7-N8-C9-O10 1°; N8-C9-C11-N12 3°	5.69

### CC[C@@H]1[C@H](O)C[C@@H](NC(=O)c2nnno2)C[C@]1(S)[C@@H](C)COC

conformer	shape	energy above the lowest (kcal/mol)
1	C1-C2-C3-C4 -88°; C3-C4-O5-H31 175°; C6-C7-N8-C9 -78°; C7-N8-C9-O10 -1°; N8-C9-C11-N12 -2°; C2 on C3 equatorial; O5 on C4 axial; N8 on C7 equatorial; S18 on C17 equatorial; C19 on C17 axial	0.00
2	C1-C2-C3-C4 -68°; C3-C4-O5-H31 29°; C6-C7-N8-C9 62°; C7-N8-C9-O10 0°; N8-C9-C11-N12 0°; C2 on C3 equatorial; O5 on C4 axial; N8 on C7 equatorial; S18 on C17 equatorial; C19 on C17 axial; hydrogen bond O5-H···O22 1.93 Å	1.67
3	C1-C2-C3-C4 -158°; C3-C4-O5-H31 179°; C6-C7-N8-C9 -78°; C7-N8-C9-O10 -1°; N8-C9-C11-N12 -3°; C2 on C3 equatorial; O5 on C4 axial; N8 on C7 equatorial; S18 on C17 equatorial; C19 on C17 axial	3.03
4	C1-C2-C3-C4 -155°; C3-C4-O5-H31 1°; C6-C7-N8-C9 -158°; C7-N8-C9-O10 2°; N8-C9-C11-N12 1°; C2 on C3 equatorial; O5 on C4 axial; N8 on C7 equatorial; S18 on C17 axial; C19 on C17 axial; hydrogen bond O5-H···O22 1.77 Å	5.82
5	C1-C2-C3-C4 -95°; C3-C4-O5-H31 180°; C6-C7-N8-C9 -85°; C7-N8-C9-O10 -3°; N8-C9-C11-N12 -6°; C2 on C3 axial; O5 on C4 equatorial; N8 on C7 axial; S18 on C17 axial; C19 on C17 equatorial	5.97